Reaction enthalpies from bond strengths (computed, isolated molecules, 298.15 K, bond dissociation enthalpies in kcal/mol, from a machine-learned potential, ±0.5 kcal/mol)

FC(F)n1cncn1 + CCl (chloromethane) -> C (methane) + FC(F)n1ncnc1Cl
Broken: H-C in FC(F)n1cncn1 119.4, C-Cl in CCl (chloromethane) 83.6
Formed: H-C in C (methane) 104.7, C-Cl in FC(F)n1ncnc1Cl 98.9
ΔH = 203.0 - 203.6 = -0.6 kcal/mol